Distorted molecules, computed positions (Å) and forces (kJ/mol/Å, ±0.9). Atoms in the order of the SMILES, hydrogens last

**Cc1cccc(-c2ccccc2)c1**

Energy above the relaxed shape: 936.3 kJ/mol

Positions:
C1 -2.718 -1.101 2.560
C2 -1.507 -0.392 2.188
C3 -0.890 0.506 2.789
C4 0.215 1.371 2.454
C5 0.859 1.153 1.194
C6 0.037 0.196 0.401
C7 0.669 0.211 -0.930
C8 0.946 1.177 -1.737
C9 1.535 0.882 -3.009
C10 1.796 -0.327 -3.572
C11 1.071 -1.309 -2.974
C12 0.842 -1.045 -1.592
C13 -0.805 -0.469 0.713
H14 -2.696 -1.349 3.560
H15 -3.556 -0.372 2.370
H16 -2.768 -2.140 1.911
H17 -1.332 0.784 3.982
H18 0.700 2.149 3.314
H19 1.521 1.887 0.825
H20 1.083 2.152 -1.359
H21 2.077 1.821 -3.754
H22 2.072 -0.548 -4.828
H23 1.120 -2.365 -3.342
H24 0.375 -2.154 -1.022
H25 -1.554 -1.102 0.054

Forces:
C1 -96.6 -151.7 -346.0
C2 85.7 -322.4 -721.4
C3 159.7 636.4 908.6
C4 303.5 83.8 -15.1
C5 -453.7 -5.1 415.0
C6 1967.5 1431.6 -693.6
C7 -165.6 -667.4 -2.9
C8 294.0 334.6 -361.2
C9 287.5 533.4 -243.5
C10 -117.8 -34.9 -517.7
C11 154.1 -239.7 303.0
C12 -344.3 -517.3 93.9
C13 -2147.6 -1450.8 797.7
H14 -9.9 -54.0 208.4
H15 36.6 -124.8 1.0
H16 -36.5 262.4 150.9
H17 115.1 -73.4 -311.7
H18 -161.2 -220.1 -252.7
H19 88.9 2.7 -58.4
H20 -53.5 128.7 -8.4
H21 -189.8 -228.7 265.1
H22 -30.3 116.3 390.5
H23 -43.0 103.2 45.2
H24 143.4 352.6 -127.9
H25 213.9 104.6 81.0

**C[S@@](=O)C[C@](N)(O)CO**

Energy above the relaxed shape: 26.4 kJ/mol

Positions:
C1 2.004 1.371 1.308
S2 2.149 0.311 -0.069
O3 2.094 -1.104 0.491
C4 0.533 0.563 -0.852
C5 -0.521 -0.387 -0.351
N6 -0.684 -0.344 1.116
O7 -0.240 -1.688 -0.857
C8 -1.892 -0.029 -1.002
O9 -2.849 -0.991 -0.679
H10 2.026 2.428 0.891
H11 1.082 1.203 1.850
H12 2.821 1.274 1.990
H13 0.648 0.458 -1.899
H14 0.239 1.596 -0.611
H15 0.047 -0.878 1.522
H16 -1.597 -0.829 1.338
H17 0.601 -1.943 -0.479
H18 -1.742 0.001 -2.091
H19 -2.228 0.916 -0.670
H20 -2.490 -1.835 -0.885

Forces:
C1 -75.9 223.0 -14.3
S2 36.1 -176.8 -20.4
O3 14.4 72.3 -38.2
C4 -12.5 123.7 146.0
C5 -116.0 -46.9 43.7
N6 -187.6 -5.8 -95.6
O7 -55.8 12.6 -14.8
C8 132.7 -110.7 -60.5
O9 -84.6 87.7 56.8
H10 -9.5 -110.5 52.9
H11 -24.4 -2.9 -8.2
H12 72.4 -33.9 7.7
H13 22.7 -16.9 -97.2
H14 8.7 -20.7 -19.4
H15 69.5 -54.8 41.8
H16 139.7 71.0 -37.5
H17 49.4 -14.3 25.0
H18 5.6 9.3 16.6
H19 -38.2 90.4 45.9
H20 53.0 -95.9 -30.2